Vibrations, calculated (gas phase, harmonic)

C1N[C@@H]2CCSCSC[C@@H]2N1, C7H14N2S2

Harmonic vibrations (cm^-1): 80, 98, 131, 163, 212, 228, 236, 291, 323, 366, 376, 460, 496, 653, 678, 687, 714, 761, 786, 796, 809, 831, 839, 858, 931, 964, 974, 1014, 1045, 1070, 1081, 1107, 1122, 1153, 1174, 1180, 1211, 1227, 1241, 1260, 1275, 1299, 1329, 1334, 1337, 1385, 1396, 1403, 1448, 1457, 1460, 1470, 1479, 1491, 1539, 3026, 3032, 3041, 3046, 3047, 3066, 3072, 3078, 3091, 3097, 3103, 3129, 3515, 3526
Zero-point energy: 135.2 kcal/mol
Entropy at 298.15 K (vibrations below 60 cm^-1 counted as 60): 425.0 J/(mol K)
Rotational constants (GHz): 1.298, 0.671, 0.506

C1N[C@H]2CNC[C@H]2CS1, C6H12N2S

Harmonic vibrations (cm^-1): 92, 145, 203, 286, 314, 350, 384, 430, 560, 604, 647, 696, 758, 765, 819, 829, 897, 913, 942, 970, 1017, 1023, 1046, 1100, 1125, 1156, 1164, 1195, 1222, 1229, 1245, 1274, 1295, 1310, 1315, 1331, 1376, 1392, 1424, 1446, 1471, 1479, 1513, 1525, 1537, 2977, 3037, 3047, 3051, 3064, 3068, 3074, 3078, 3111, 3131, 3536, 3581
Zero-point energy: 116.6 kcal/mol
Entropy at 298.15 K (vibrations below 60 cm^-1 counted as 60): 368.9 J/(mol K)
Rotational constants (GHz): 2.513, 1.197, 0.957

C1N[C@H]2CNC[C@@H]2CS1, C6H12N2S

Harmonic vibrations (cm^-1): 90, 140, 186, 282, 311, 339, 355, 458, 507, 590, 603, 680, 745, 758, 796, 853, 878, 939, 943, 981, 1057, 1079, 1089, 1113, 1130, 1151, 1167, 1173, 1204, 1226, 1255, 1284, 1301, 1317, 1334, 1349, 1367, 1392, 1414, 1447, 1473, 1479, 1494, 1524, 1532, 2986, 2995, 3014, 3028, 3038, 3057, 3079, 3095, 3103, 3127, 3501, 3581
Zero-point energy: 116.3 kcal/mol
Entropy at 298.15 K (vibrations below 60 cm^-1 counted as 60): 372.0 J/(mol K)
Rotational constants (GHz): 2.793, 1.075, 0.825

C1N[C@H]2CNC[C@@H]2O1, C5H10N2O

Harmonic vibrations (cm^-1): 135, 168, 240, 347, 396, 516, 598, 637, 700, 724, 870, 890, 910, 919, 970, 1018, 1035, 1047, 1112, 1141, 1153, 1171, 1190, 1207, 1214, 1264, 1295, 1310, 1345, 1378, 1386, 1406, 1418, 1446, 1475, 1527, 1533, 1536, 2950, 3013, 3034, 3054, 3068, 3105, 3119, 3125, 3493, 3585
Zero-point energy: 100.3 kcal/mol
Entropy at 298.15 K (vibrations below 60 cm^-1 counted as 60): 337.5 J/(mol K)
Rotational constants (GHz): 4.237, 1.937, 1.434

C1N[C@H]2COC[C@H]2O1, C5H9NO2

Harmonic vibrations (cm^-1): 109, 208, 302, 374, 413, 596, 680, 743, 830, 836, 865, 909, 936, 955, 981, 1036, 1052, 1073, 1106, 1132, 1146, 1206, 1226, 1248, 1269, 1300, 1314, 1345, 1349, 1372, 1397, 1402, 1493, 1502, 1517, 1533, 3003, 3006, 3026, 3059, 3098, 3122, 3141, 3142, 3491
Zero-point energy: 92.7 kcal/mol
Entropy at 298.15 K (vibrations below 60 cm^-1 counted as 60): 331.3 J/(mol K)
Rotational constants (GHz): 3.829, 2.204, 1.702

C1N[C@H]2COC[C@@H]2O1, C5H9NO2

Harmonic vibrations (cm^-1): 141, 184, 241, 349, 397, 516, 638, 653, 714, 874, 878, 887, 921, 970, 1013, 1028, 1049, 1121, 1148, 1160, 1174, 1193, 1209, 1221, 1257, 1299, 1329, 1356, 1377, 1388, 1409, 1430, 1478, 1532, 1534, 1539, 2968, 3026, 3040, 3047, 3071, 3122, 3128, 3131, 3497
Zero-point energy: 92.4 kcal/mol
Entropy at 298.15 K (vibrations below 60 cm^-1 counted as 60): 334.7 J/(mol K)
Rotational constants (GHz): 4.345, 1.939, 1.443